## Computed acidities of NC(=S)CCO (gas phase, 298.15 K, machine-learned potential, ±1.8 kJ/mol)

ion formed: atom; deprotonation enthalpy (kJ/mol)
- [NH-]C(=S)CCO: N; 1414